# Computed bond dissociation enthalpies (isolated molecules, 298.15 K, ±0.4 kcal/mol)

## OCCSCS

{"bond": "C-O", "radicals_formed": "[OH] + [CH2]CSCS", "bond_dissociation_enthalpy_kcal_per_mol": 95.6}
{"bond": "C-C", "radicals_formed": "[CH2]O + [CH2]SCS", "bond_dissociation_enthalpy_kcal_per_mol": 81.6}
{"bond": "C-S", "radicals_formed": "[CH2]CO + [S]CS", "bond_dissociation_enthalpy_kcal_per_mol": 76.1}
{"bond": "C-S", "radicals_formed": "OCC[S] + [CH2]S", "bond_dissociation_enthalpy_kcal_per_mol": 67.7}
{"bond": "C-S", "radicals_formed": "[CH2]SCCO + [SH]", "bond_dissociation_enthalpy_kcal_per_mol": 67.3}
{"bond": "O-H", "radicals_formed": "[O]CCSCS + [H]", "bond_dissociation_enthalpy_kcal_per_mol": 106.3}
{"bond": "C-H", "radicals_formed": "O[CH]CSCS + [H]", "bond_dissociation_enthalpy_kcal_per_mol": 94.2}
{"bond": "C-H", "radicals_formed": "OC[CH]SCS + [H]", "bond_dissociation_enthalpy_kcal_per_mol": 95.1}
{"bond": "C-H", "radicals_formed": "OCCS[CH]S + [H]", "bond_dissociation_enthalpy_kcal_per_mol": 90.5}
{"bond": "S-H", "radicals_formed": "OCCSC[S] + [H]", "bond_dissociation_enthalpy_kcal_per_mol": 85.5}

## OCSCC1CC1

{"bond": "C-O", "radicals_formed": "[OH] + [CH2]SCC1CC1", "bond_dissociation_enthalpy_kcal_per_mol": 88.9}
{"bond": "C-S", "radicals_formed": "[CH2]O + [S]CC1CC1", "bond_dissociation_enthalpy_kcal_per_mol": 72.8}
{"bond": "C-S", "radicals_formed": "OC[S] + [CH2]C1CC1", "bond_dissociation_enthalpy_kcal_per_mol": 72.4}
{"bond": "C-C", "radicals_formed": "[CH2]SCO + [CH]1CC1", "bond_dissociation_enthalpy_kcal_per_mol": 92.9}
{"bond": "O-H", "radicals_formed": "[O]CSCC1CC1 + [H]", "bond_dissociation_enthalpy_kcal_per_mol": 104.5}
{"bond": "C-H", "radicals_formed": "O[CH]SCC1CC1 + [H]", "bond_dissociation_enthalpy_kcal_per_mol": 92.7}
{"bond": "C-H", "radicals_formed": "OCS[CH]C1CC1 + [H]", "bond_dissociation_enthalpy_kcal_per_mol": 93.2}
{"bond": "C-H", "radicals_formed": "OCSC[C]1CC1 + [H]", "bond_dissociation_enthalpy_kcal_per_mol": 107.3}
{"bond": "C-H", "radicals_formed": "OCSCC1[CH]C1 + [H]", "bond_dissociation_enthalpy_kcal_per_mol": 108.8}

## OCSCF

{"bond": "C-O", "radicals_formed": "[OH] + [CH2]SCF", "bond_dissociation_enthalpy_kcal_per_mol": 89.5}
{"bond": "C-S", "radicals_formed": "[CH2]O + FC[S]", "bond_dissociation_enthalpy_kcal_per_mol": 72.3}
{"bond": "C-S", "radicals_formed": "OC[S] + [CH2]F", "bond_dissociation_enthalpy_kcal_per_mol": 75.7}
{"bond": "C-F", "radicals_formed": "[CH2]SCO + [F]", "bond_dissociation_enthalpy_kcal_per_mol": 105.5}
{"bond": "O-H", "radicals_formed": "[O]CSCF + [H]", "bond_dissociation_enthalpy_kcal_per_mol": 105.4}
{"bond": "C-H", "radicals_formed": "O[CH]SCF + [H]", "bond_dissociation_enthalpy_kcal_per_mol": 91.8}
{"bond": "C-H", "radicals_formed": "OCS[CH]F + [H]", "bond_dissociation_enthalpy_kcal_per_mol": 96.4}

## OCSCO

{"bond": "C-O", "radicals_formed": "[OH] + [CH2]SCO", "bond_dissociation_enthalpy_kcal_per_mol": 89.6}
{"bond": "C-S", "radicals_formed": "[CH2]O + OC[S]", "bond_dissociation_enthalpy_kcal_per_mol": 73.2}
{"bond": "O-H", "radicals_formed": "[O]CSCO + [H]", "bond_dissociation_enthalpy_kcal_per_mol": 103.9}
{"bond": "C-H", "radicals_formed": "O[CH]SCO + [H]", "bond_dissociation_enthalpy_kcal_per_mol": 91.2}